Electron affinities of radicals (calculated, isolated molecules, 298.15 K, ±1.9 kJ/mol)

radical,anion,electron affinity (kJ/mol)
[NH]c1cccs1,[NH-]c1cccs1,141
FC(F)C1[N]CCCO1,FC(F)C1[N-]CCCO1,163
[CH2]C(=O)OCN(C)C,[CH2-]C(=O)OCN(C)C,168
[CH2]S(=O)CC(CC)=NC,[CH2-]S(=O)CC(CC)=NC,191
O=C(CO)[C](O)Br,O=C(CO)[C-](O)Br,202
O=C[C]1CSC(O)C1,O=C[C-]1CSC(O)C1,214
[N-]=[N+]=NC=CC[O],[N-]=[N+]=NC=CC[O-],223
CCC([CH]S(C)=O)=NC,CCC([CH-]S(C)=O)=NC,223
O=C([CH]O)C(O)Br,O=C([CH-]O)C(O)Br,229
C#C[CH]C(=O)C[N+](=O)[O-],C#C[CH-]C(=O)C[N+](=O)[O-],261
[O]C(CF)CON=O,O=NOCC([O-])CF,268
COC=CB([O])O,COC=CB([O-])O,298
CC#C[N]C(=S)NC#N,CC#C[N-]C(=S)NC#N,339
[C]#CCC(=O)C[N+](=O)[O-],[C-]#CCC(=O)C[N+](=O)[O-],364
CC#CNC(=S)[N]C#N,CC#CNC(=S)[N-]C#N,365